## Conformers (calculated, isolated molecules, atoms numbered as in the SMILES, hydrogens last, machine-learned potential, ±0.004 eV)

### CC(=O)[C@@H]1CC(=O)N(C(N)=O)C1

{"conformer": "1", "shape": "C1-C2-C4-C5 -175°; C6-N8-C9-N10 8°; N8-C9-N10-H19 -177°; hydrogen bond N10-H···O7 1.92 Å", "relative_energy_ev": 0.000}
{"conformer": "2", "shape": "C1-C2-C4-C5 -166°; C6-N8-C9-N10 -6°; N8-C9-N10-H19 178°; hydrogen bond N10-H···O7 1.92 Å", "relative_energy_ev": 0.008}
{"conformer": "3", "shape": "C1-C2-C4-C5 -62°; C6-N8-C9-N10 7°; N8-C9-N10-H19 -6°; hydrogen bond N10-H···O7 1.92 Å", "relative_energy_ev": 0.029}
{"conformer": "4", "shape": "C1-C2-C4-C5 60°; C6-N8-C9-N10 -4°; N8-C9-N10-H19 177°; hydrogen bond N10-H···O7 1.92 Å", "relative_energy_ev": 0.046}
{"conformer": "5", "shape": "C1-C2-C4-C5 43°; C6-N8-C9-N10 7°; N8-C9-N10-H19 -177°; hydrogen bond N10-H···O7 1.92 Å", "relative_energy_ev": 0.080}

### CC(=O)[C@@H]1CC(=O)N(CN)C1

{"conformer": "1", "shape": "C1-C2-C4-C5 -63°; C6-N8-C9-N10 -76°; N8-C9-N10-H20 62°", "relative_energy_ev": 0.000}
{"conformer": "2", "shape": "C1-C2-C4-C5 -174°; C6-N8-C9-N10 -74°; N8-C9-N10-H20 -59°", "relative_energy_ev": 0.025}
{"conformer": "3", "shape": "C1-C2-C4-C5 -59°; C6-N8-C9-N10 109°; N8-C9-N10-H20 61°", "relative_energy_ev": 0.031}
{"conformer": "4", "shape": "C1-C2-C4-C5 -56°; C6-N8-C9-N10 -87°; N8-C9-N10-H20 -161°", "relative_energy_ev": 0.038}
{"conformer": "5", "shape": "C1-C2-C4-C5 57°; C6-N8-C9-N10 82°; N8-C9-N10-H20 59°", "relative_energy_ev": 0.052}

### CC(=O)[C@@H]1CC(=O)N(N)C1

{"conformer": "1", "shape": "C1-C2-C4-C5 -179°; C6-N8-N9-H17 99°", "relative_energy_ev": 0.000}
{"conformer": "2", "shape": "C1-C2-C4-C5 -59°; C6-N8-N9-H17 -13°", "relative_energy_ev": 0.001}
{"conformer": "3", "shape": "C1-C2-C4-C5 -77°; C6-N8-N9-H17 -102°", "relative_energy_ev": 0.005}
{"conformer": "4", "shape": "C1-C2-C4-C5 -165°; C6-N8-N9-H17 -100°", "relative_energy_ev": 0.020}
{"conformer": "5", "shape": "C1-C2-C4-C5 59°; C6-N8-N9-H17 -96°", "relative_energy_ev": 0.042}